Relaxed molecules, calculated positions (Å). Atoms in the order of the SMILES, hydrogens last

## Nc1cc[nH]c(=O)c1

atom  x (Å)   y (Å)   z (Å)
N1    -1.330  -1.612  0.957
C2    -0.549  -0.641  0.366
C3    0.825   -0.552  0.765
C4    1.586   0.432   0.234
N5    1.065   1.319   -0.652
C6    -0.263  1.309   -1.096
O7    -0.635  2.152   -1.901
C8    -1.061  0.257   -0.531
H9    -2.201  -1.817  0.498
H10   -0.848  -2.429  1.285
H11   1.243   -1.244  1.478
H12   2.627   0.563   0.486
H13   1.634   2.051   -1.044
H14   -2.093  0.211   -0.847

## O=C/C=C\[C@@H](O)Cl

atom  x (Å)   y (Å)   z (Å)
O1    0.834   1.687   0.872
C2    1.336   1.220   -0.134
C3    0.885   0.031   -0.868
C4    -0.152  -0.782  -0.600
C5    -1.129  -0.773  0.537
O6    -0.733  -0.263  1.728
Cl7   -2.598  0.105   -0.153
H8    2.207   1.724   -0.577
H9    1.455   -0.175  -1.764
H10   -0.352  -1.569  -1.318
H11   -1.501  -1.777  0.707
H12   -0.254  0.574   1.569

## O=C1NC(=O)[C@@H](c2ccc(F)cc2)[C@@H]1CCO

atom  x (Å)   y (Å)   z (Å)
O1    -1.363  -1.447  2.985
C2    -1.000  -0.551  2.257
N3    -0.798  0.746   2.673
C4    -0.420  1.623   1.664
O5    -0.117  2.774   1.833
C6    -0.506  0.849   0.354
C7    0.612   1.137   -0.605
C8    0.351   1.334   -1.958
C9    1.384   1.547   -2.865
C10   2.681   1.562   -2.389
F11   3.687   1.767   -3.254
C12   2.981   1.376   -1.051
C13   1.936   1.163   -0.163
C14   -0.627  -0.626  0.785
C15   -1.549  -1.451  -0.108
C16   -1.508  -2.959  0.113
O17   -2.274  -3.404  1.206
H18   -0.903  1.032   3.633
H19   -1.453  1.158   -0.099
H20   -0.672  1.327   -2.312
H21   1.195   1.702   -3.916
H22   4.008   1.408   -0.722
H23   2.158   1.030   0.888
H24   0.372   -1.074  0.767
H25   -1.238  -1.253  -1.138
H26   -2.580  -1.105  -0.007
H27   -1.926  -3.451  -0.764
H28   -0.463  -3.283  0.200
H29   -1.973  -2.928  1.991

## FCC/N=C\c1ccccc1

atom  x (Å)   y (Å)   z (Å)
F1    0.326   -0.963  2.885
C2    0.692   0.361   3.109
C3    0.734   1.114   1.804
N4    1.862   0.671   1.006
C5    1.682   0.127   -0.130
C6    0.417   -0.175  -0.849
C7    -0.622  -0.904  -0.268
C8    -1.774  -1.177  -0.998
C9    -1.903  -0.719  -2.305
C10   -0.865  -0.005  -2.894
C11   0.295   0.251   -2.173
H12   -0.047  0.793   3.781
H13   1.673   0.353   3.580
H14   -0.233  1.042   1.301
H15   0.913   2.163   2.050
H16   2.590   -0.126  -0.677
H17   -0.519  -1.269  0.743
H18   -2.571  -1.749  -0.544
H19   -2.804  -0.928  -2.866
H20   -0.956  0.345   -3.912
H21   1.111   0.794   -2.634

## C=CCC[C@@H](Cl)[N+](=O)[O-]

atom  x (Å)   y (Å)   z (Å)
C1    -1.261  1.869   0.698
C2    -0.536  0.950   1.333
C3    -0.528  -0.507  0.982
C4    0.813   -0.958  0.395
C5    1.106   -0.293  -0.929
Cl6   2.658   -0.799  -1.592
N7    0.029   -0.664  -1.924
O8    -0.600  0.262   -2.411
O9    -0.157  -1.847  -2.138
H10   -1.222  2.911   0.982
H11   -1.911  1.600   -0.124
H12   0.115   1.254   2.147
H13   -1.336  -0.726  0.281
H14   -0.715  -1.106  1.875
H15   0.830   -2.037  0.244
H16   1.631   -0.699  1.068
H17   1.083   0.790   -0.886

## Nc1ccc([C@@H]2[C@H]3[C@H]([SiH3])[C@@H]23)cc1

atom  x (Å)   y (Å)   z (Å)
N1    -4.104  -1.024  -2.057
C2    -2.962  -0.533  -1.418
C3    -2.804  0.833   -1.188
C4    -1.641  1.321   -0.608
C5    -0.602  0.469   -0.240
C6    0.630   1.020   0.383
C7    1.952   0.380   0.079
C8    2.714   0.820   1.295
Si9   4.183   -0.184  1.833
C10   1.347   0.212   1.423
C11   -0.766  -0.898  -0.475
C12   -1.924  -1.393  -1.055
H13   -4.318  -1.982  -1.835
H14   -4.915  -0.439  -1.954
H15   -3.596  1.517   -1.468
H16   -1.540  2.385   -0.436
H17   0.624   2.100   0.516
H18   2.184   -0.371  -0.656
H19   2.776   1.896   1.458
H20   3.916   -1.604  1.525
H21   5.402   0.246   1.121
H22   4.417   -0.036  3.283
H23   1.029   -0.692  1.912
H24   0.021   -1.588  -0.203
H25   -2.025  -2.456  -1.234